Calculated reaction enthalpies from bond strengths (isolated molecules, 298.15 K, bond dissociation enthalpies in kJ/mol, from a machine-learned potential, ±3 kJ/mol):

COC(=O)CC(=O)OC(C)CS(C)=O + bromine (BrBr) -> CC(Br)CS(C)=O + COC(=O)CC(=O)OBr
Broken: C-O in COC(=O)CC(=O)OC(C)CS(C)=O 377.5, Br-Br in bromine (BrBr) 192.5
Formed: C-Br in CC(Br)CS(C)=O 286.5, O-Br in COC(=O)CC(=O)OBr 181.9
ΔH = 570.0 - 468.4 = 101.6 kJ/mol